**Electron affinities of radicals (calculated, gas phase, 298.15 K, ±0.03 eV)**

radical	anion	electron affinity (eV)
[CH2]S(=O)(=O)c1cccc(S(=O)(=O)OC)c1	[CH2-]S(=O)(=O)c1cccc(S(=O)(=O)OC)c1	2.762